Relaxed molecules, calculated positions (pm). Atoms in the order of the SMILES, hydrogens last

# CN(C)[C@@H]1C(=O)NC(=O)[C@H]1CN

atom,x (pm),y (pm),z (pm)
C1,-239.4,123.3,5.4
N2,-100.0,114.2,-36.1
C3,-32.3,241.4,-16.2
C4,-31.3,2.3,24.5
C5,16.2,21.9,168.9
O6,-42.4,75.0,260.0
N7,142.6,-34.5,178.0
C8,191.7,-83.2,58.4
O9,293.7,-146.6,46.0
C10,94.3,-42.6,-50.7
C11,71.3,-155.5,-149.8
N12,28.7,-275.6,-78.2
H13,-288.3,200.9,-53.4
H14,-289.3,28.6,-14.7
H15,-250.7,147.3,111.6
H16,71.5,234.9,-48.7
H17,-81.3,317.2,-77.2
H18,-34.1,274.6,88.4
H19,-99.8,-83.0,27.4
H20,191.9,-44.3,265.3
H21,138.7,42.5,-102.7
H22,-8.2,-125.0,-217.7
H23,162.2,-170.3,-208.7
H24,-15.2,-341.2,-141.3
H25,109.2,-322.3,-38.6

# C=C(C)COC(=O)CC=O

atom,x (pm),y (pm),z (pm)
C1,-155.8,-89.4,265.4
C2,-70.7,-11.0,199.1
C3,55.1,43.5,259.5
C4,-100.4,29.8,58.5
O5,9.1,-15.2,-24.5
C6,-1.0,18.7,-153.5
O7,-92.3,82.3,-199.9
C8,116.0,-34.2,-232.5
C9,113.2,12.1,-376.0
O10,212.0,49.2,-434.4
H11,-245.3,-127.3,218.3
H12,-138.0,-116.8,368.5
H13,142.1,11.6,202.2
H14,54.0,152.7,258.3
H15,66.7,10.1,362.3
H16,-192.9,-14.3,22.1
H17,-107.7,138.2,49.0
H18,210.0,-5.7,-185.8
H19,110.5,-143.3,-230.9
H20,15.2,8.7,-425.7

# C#CNC(=O)N[N+](=O)[O-]

atom,x (pm),y (pm),z (pm)
C1,323.6,30.4,1.3
C2,203.7,29.4,7.3
N3,68.7,30.8,15.3
C4,-5.4,-68.7,-40.6
O5,36.3,-164.3,-100.2
N6,-145.7,-57.1,-26.3
N7,-222.2,39.2,34.8
O8,-341.9,20.8,29.2
O9,-165.7,133.1,88.8
H10,429.5,30.6,-4.5
H11,20.2,105.5,62.8
H12,-201.2,-129.9,-68.2

# C=C(C)/C=N\CF

atom,x (pm),y (pm),z (pm)
C1,33.6,106.4,96.5
C2,57.6,45.1,-19.8
C3,108.3,118.4,-140.6
C4,41.7,-101.0,-38.1
N5,-47.0,-180.1,7.9
C6,-153.4,-132.0,89.7
F7,-259.6,-218.8,76.6
H8,49.3,212.8,107.3
H9,1.9,52.2,184.3
H10,38.8,108.6,-223.9
H11,122.2,224.1,-119.1
H12,203.7,77.0,-173.4
H13,115.8,-146.8,-103.4
H14,-188.9,-32.7,61.4
H15,-123.8,-133.2,194.6

# Cc1ccc(CCl)s1

atom,x (pm),y (pm),z (pm)
C1,-258.9,-55.8,-74.5
C2,-115.1,-34.8,-40.2
C3,-5.8,-97.6,-92.8
C4,116.8,-53.4,-35.8
C5,99.3,42.5,59.9
C6,204.7,111.1,138.2
Cl7,237.5,277.7,77.9
S8,-67.8,79.3,80.0
H9,-266.5,-124.2,-158.7
H10,-314.1,-98.7,9.1
H11,-307.5,37.7,-102.1
H12,-13.2,-172.8,-169.8
H13,214.2,-90.3,-64.4
H14,178.1,122.5,242.8
H15,298.3,56.7,130.3

# N/C=C/C=C/C1CCC1

atom,x (pm),y (pm),z (pm)
N1,111.4,-314.6,-348.6
C2,101.2,-261.1,-220.6
C3,41.2,-145.3,-188.6
C4,42.8,-90.8,-54.6
C5,-15.9,24.2,-17.9
C6,-14.5,79.5,119.7
C7,31.2,226.1,141.7
C8,-76.4,238.9,251.6
C9,-148.8,119.2,186.6
H10,46.4,-276.3,-415.3
H11,113.3,-415.0,-352.3
H12,153.0,-317.9,-144.3
H13,-10.6,-88.9,-265.6
H14,95.6,-148.4,20.8
H15,-68.7,82.5,-93.0
H16,41.3,13.4,186.3
H17,5.7,286.8,54.8
H18,135.3,243.4,168.1
H19,-36.2,212.3,349.3
H20,-130.3,333.0,259.8
H21,-197.1,45.8,250.7
H22,-219.9,152.8,111.0